One bond to hydrogen stretched or pressed: computed positions (Å) and forces (eV/Å, ±0.009); atoms in the order of the SMILES, hydrogens last

| molecule | bond | relaxed length (Å) | length (Å) | force on H, away from its neighbour (eV/Å) | energy above the relaxed shape (eV) |
| --- | --- | --- | --- | --- | --- |
| O=C(CC(F)(F)F)/N=C/CF | C3–H12 | 1.085 | 1.411 | -4.702 | 1.026 |
| C=C[C@H](C#CC)N/C=C\C(N)=O | C1–H13 | 1.080 | 1.189 | -2.798 | 0.167 |

**O=C(CC(F)(F)F)/N=C/CF**

atom x y z Fx Fy Fz
O1 1.524 0.693 -1.757 0.014 0.097 0.037
C2 1.054 0.012 -0.882 0.091 -0.050 -0.342
C3 0.776 -1.467 -1.069 0.988 -0.950 -3.594
C4 -0.676 -1.819 -0.858 0.013 -0.118 -0.398
F5 -1.036 -1.769 0.429 0.059 0.022 0.009
F6 -1.480 -0.980 -1.525 -0.012 0.008 0.042
F7 -0.933 -3.053 -1.294 -0.027 -0.004 0.055
N8 0.812 0.489 0.418 0.005 -0.104 0.006
C9 -0.051 1.406 0.564 -0.033 0.024 -0.007
C10 -0.348 1.946 1.927 -0.003 0.006 -0.027
F11 -0.942 3.185 1.806 0.007 0.007 0.004
H12 1.128 -1.815 -2.390 -1.200 1.163 4.395
H13 1.364 -2.049 -0.362 0.089 -0.087 -0.199
H14 -0.632 1.816 -0.265 0.007 -0.006 0.006
H15 0.566 2.040 2.509 0.005 -0.004 0.005
H16 -1.043 1.283 2.442 -0.003 -0.008 0.011

**C=C[C@H](C#CC)N/C=C\C(N)=O**

atom x y z Fx Fy Fz
C1 -1.896 1.285 -2.348 1.413 2.070 0.496
C2 -2.080 0.359 -1.411 0.073 0.138 0.005
C3 -1.518 0.410 -0.011 0.023 -0.018 0.011
C4 -0.708 1.610 0.240 0.018 0.025 0.022
C5 -0.010 2.572 0.451 -0.032 -0.034 -0.004
C6 0.832 3.733 0.718 0.048 0.000 -0.009
N7 -0.793 -0.821 0.279 -0.007 0.026 -0.015
C8 0.275 -1.186 -0.466 0.015 -0.015 -0.020
C9 1.209 -2.102 -0.107 -0.016 0.025 0.008
C10 1.185 -2.746 1.198 -0.004 -0.014 -0.005
N11 2.204 -3.621 1.454 0.010 0.013 -0.005
O12 0.330 -2.518 2.056 0.008 0.003 -0.004
H13 -1.242 2.254 -2.132 -1.536 -2.286 -0.494
H14 -2.344 1.179 -3.325 0.034 0.068 -0.020
H15 -2.673 -0.525 -1.614 0.000 0.015 -0.021
H16 -2.364 0.421 0.679 -0.007 -0.001 0.004
H17 1.719 3.441 1.277 -0.017 0.005 -0.008
H18 0.291 4.475 1.301 -0.012 0.012 0.013
H19 1.154 4.199 -0.212 -0.003 -0.004 0.009
H20 -0.772 -1.170 1.230 -0.003 -0.007 0.018
H21 0.344 -0.705 -1.434 0.000 -0.003 0.013
H22 1.997 -2.337 -0.806 0.006 -0.004 -0.007
H23 2.790 -3.951 0.713 -0.005 0.002 -0.006
H24 2.131 -4.171 2.289 -0.006 -0.011 0.018